Reaction enthalpies from bond strengths, computed (isolated molecules, 298.15 K, bond dissociation enthalpies in kJ/mol, from a machine-learned potential, ±1.8 kJ/mol):

NC(=O)NF + BrBr (bromine) -> O=C(NF)NBr + Br (hydrogen bromide)
Broken: N-H in NC(=O)NF 459, Br-Br in BrBr (bromine) 192
Formed: N-Br in O=C(NF)NBr 228, H-Br in Br (hydrogen bromide) 365
ΔH = 651 - 593 = 58 kJ/mol

CCC#[N+][O-] + Cl (hydrogen chloride) -> CC(Cl)C#[N+][O-] + [H][H] (hydrogen)
Broken: C-H in CCC#[N+][O-] 363, Cl-H in Cl (hydrogen chloride) 431
Formed: C-Cl in CC(Cl)C#[N+][O-] 280, H-H in [H][H] (hydrogen) 435
ΔH = 794 - 715 = 79 kJ/mol